**Computed reaction thermochemistry (isolated molecules, 298.15 K, ±0.02 to 0.05 eV)**

{"reaction": "CC(F)F + nitromethane (C[N+](=O)[O-]) -> O=[N+]([O-])CC(F)F + methane (C)", "delta_h_ev": 0.100, "gibbs_energy_of_reaction_ev": 0.206}
{"reaction": "O=[N+]([O-])CC(F)(F)Cl + hydrogen chloride (Cl) -> O=[N+]([O-])CC(F)F + chlorine (ClCl)", "delta_h_ev": 1.141, "gibbs_energy_of_reaction_ev": 1.100}
{"reaction": "CC[N+](=O)[O-] + FCF -> O=[N+]([O-])CC(F)F + methane (C)", "delta_h_ev": -0.136, "gibbs_energy_of_reaction_ev": -0.059}
{"reaction": "NCC(F)F + 2 water (O) -> O=[N+]([O-])CC(F)F + 3 hydrogen ([H][H])", "delta_h_ev": 4.724, "gibbs_energy_of_reaction_ev": 4.566}
{"reaction": "O=[N+]([O-])C(Cl)C(F)F + hydrogen chloride (Cl) -> O=[N+]([O-])CC(F)F + chlorine (ClCl)", "delta_h_ev": 0.951, "gibbs_energy_of_reaction_ev": 0.921}
{"reaction": "CN(CCl)C1CC(C(F)(F)F)CO1 + hydrogen chloride (Cl) -> CN(C)C1CC(C(F)(F)F)CO1 + chlorine (ClCl)", "delta_h_ev": 1.443, "gibbs_energy_of_reaction_ev": 1.410}
{"reaction": "CN(C)C1CC(Cl)(C(F)(F)F)CO1 + hydrogen chloride (Cl) -> CN(C)C1CC(C(F)(F)F)CO1 + chlorine (ClCl)", "delta_h_ev": 1.137, "gibbs_energy_of_reaction_ev": 1.090}
{"reaction": "CC1COC(N(C)C)C1 + fluoroform (FC(F)F) -> CN(C)C1CC(C(F)(F)F)CO1 + methane (C)", "delta_h_ev": -0.368, "gibbs_energy_of_reaction_ev": -0.293}
{"reaction": "CN(C)C(N)C(=O)O + OCC(F)(F)F -> CN(C)C(N)C(=O)OCC(F)(F)F + water (O)", "delta_h_ev": -0.095, "gibbs_energy_of_reaction_ev": -0.015}
{"reaction": "CCOC(=O)C(N)N(C)C + fluoroform (FC(F)F) -> CN(C)C(N)C(=O)OCC(F)(F)F + methane (C)", "delta_h_ev": -0.180, "gibbs_energy_of_reaction_ev": -0.098}
{"reaction": "CC(=O)OCC(F)(F)F + CN(C)CN -> CN(C)C(N)C(=O)OCC(F)(F)F + methane (C)", "delta_h_ev": -0.123, "gibbs_energy_of_reaction_ev": 0.033}
{"reaction": "CN(C)C(N)(Cl)C(=O)OCC(F)(F)F + hydrogen chloride (Cl) -> CN(C)C(N)C(=O)OCC(F)(F)F + chlorine (ClCl)", "delta_h_ev": 1.298, "gibbs_energy_of_reaction_ev": 1.273}
{"reaction": "CN(C)C(N)C(=O)OC(Cl)C(F)(F)F + hydrogen chloride (Cl) -> CN(C)C(N)C(=O)OCC(F)(F)F + chlorine (ClCl)", "delta_h_ev": 1.078, "gibbs_energy_of_reaction_ev": 1.046}
{"reaction": "CC(O)CC(O)CP(C)(C)=O -> C=CCC(O)CP(C)(C)=O + water (O)", "delta_h_ev": 0.551, "gibbs_energy_of_reaction_ev": 0.063}
{"reaction": "C=CCC(O)(Cl)CP(C)(C)=O + hydrogen chloride (Cl) -> C=CCC(O)CP(C)(C)=O + chlorine (ClCl)", "delta_h_ev": 1.559, "gibbs_energy_of_reaction_ev": 1.504}
{"reaction": "CC(Br)CC(O)CP(C)(C)=O -> C=CCC(O)CP(C)(C)=O + hydrogen bromide (Br)", "delta_h_ev": 0.848, "gibbs_energy_of_reaction_ev": 0.365}
{"reaction": "CC(Cl)CC(O)CP(C)(C)=O -> C=CCC(O)CP(C)(C)=O + hydrogen chloride (Cl)", "delta_h_ev": 0.802, "gibbs_energy_of_reaction_ev": 0.322}
{"reaction": "C=CCC(O)CP(C)(=O)CCl + hydrogen chloride (Cl) -> C=CCC(O)CP(C)(C)=O + chlorine (ClCl)", "delta_h_ev": 0.979, "gibbs_energy_of_reaction_ev": 0.943}
{"reaction": "C=CCC=CP(C)(C)=O + water (O) -> C=CCC(O)CP(C)(C)=O", "delta_h_ev": -0.636, "gibbs_energy_of_reaction_ev": -0.113}
{"reaction": "CP(C)(=O)CC(O)CC1CC=CCC1 -> C=CCC(O)CP(C)(C)=O + 1,3-butadiene (C=CC=C)", "delta_h_ev": 1.653, "gibbs_energy_of_reaction_ev": 0.997}
{"reaction": "CP(C)(=O)CC(O)CCCO -> C=CCC(O)CP(C)(C)=O + water (O)", "delta_h_ev": 0.367, "gibbs_energy_of_reaction_ev": -0.133}
{"reaction": "CC(=O)NC(Nc1ccc([N+](=O)[O-])cc1[N+](=O)[O-])C(=O)O + water (O) -> CC(=O)NC(Nc1ccc([N+](=O)[O-])cc1)C(=O)O + nitric acid (O[N+](=O)[O-])", "delta_h_ev": 1.151, "gibbs_energy_of_reaction_ev": 1.075}
{"reaction": "CNC(=O)C(NC(C)=O)Nc1ccc([N+](=O)[O-])cc1 + water (O) -> CC(=O)NC(Nc1ccc([N+](=O)[O-])cc1)C(=O)O + methylamine (CN)", "delta_h_ev": 0.465, "gibbs_energy_of_reaction_ev": 0.452}
{"reaction": "CC(=O)NC(Nc1ccc([N+](=O)[O-])c(Cl)c1)C(=O)O + hydrogen chloride (Cl) -> CC(=O)NC(Nc1ccc([N+](=O)[O-])cc1)C(=O)O + chlorine (ClCl)", "delta_h_ev": 0.939, "gibbs_energy_of_reaction_ev": 0.909}
{"reaction": "CC(=O)NC(C)Nc1ccc([N+](=O)[O-])cc1 + formic acid (O=CO) -> CC(=O)NC(Nc1ccc([N+](=O)[O-])cc1)C(=O)O + methane (C)", "delta_h_ev": -0.373, "gibbs_energy_of_reaction_ev": -0.228}
{"reaction": "COC(=O)C(NC(C)=O)Nc1ccc([N+](=O)[O-])cc1 + water (O) -> CC(=O)NC(Nc1ccc([N+](=O)[O-])cc1)C(=O)O + methanol (CO)", "delta_h_ev": 0.032, "gibbs_energy_of_reaction_ev": 0.024}
{"reaction": "acetic acid (CC(=O)O) + NC(Nc1ccc([N+](=O)[O-])cc1)C(=O)O -> CC(=O)NC(Nc1ccc([N+](=O)[O-])cc1)C(=O)O + water (O)", "delta_h_ev": -0.311, "gibbs_energy_of_reaction_ev": -0.200}
{"reaction": "CC(=O)NC(Cl)(Nc1ccc([N+](=O)[O-])cc1)C(=O)O + hydrogen chloride (Cl) -> CC(=O)NC(Nc1ccc([N+](=O)[O-])cc1)C(=O)O + chlorine (ClCl)", "delta_h_ev": 1.097, "gibbs_energy_of_reaction_ev": 1.051}
{"reaction": "CC(=O)NC(Nc1ccc(N)cc1)C(=O)O + 2 water (O) -> CC(=O)NC(Nc1ccc([N+](=O)[O-])cc1)C(=O)O + 3 hydrogen ([H][H])", "delta_h_ev": 4.624, "gibbs_energy_of_reaction_ev": 4.497}
{"reaction": "dimethyl sulfone (CS(C)(=O)=O) + CSCC=CC(C)=O -> CSCC=CC(=O)CS(C)(=O)=O + methane (C)", "delta_h_ev": -0.079, "gibbs_energy_of_reaction_ev": 0.047}
{"reaction": "CSCC(Br)CC(=O)CS(C)(=O)=O -> CSCC=CC(=O)CS(C)(=O)=O + hydrogen bromide (Br)", "delta_h_ev": 0.671, "gibbs_energy_of_reaction_ev": 0.181}
{"reaction": "CSCC=CC(CS(C)(=O)=O)=NO + water (O) -> CSCC=CC(=O)CS(C)(=O)=O + hydroxylamine (NO)", "delta_h_ev": 0.457, "gibbs_energy_of_reaction_ev": 0.387}
{"reaction": "CSCC1CC=CCC1C(=O)CS(C)(=O)=O -> CSCC=CC(=O)CS(C)(=O)=O + 1,3-butadiene (C=CC=C)", "delta_h_ev": 1.640, "gibbs_energy_of_reaction_ev": 0.958}
{"reaction": "CSCC(O)CC(=O)CS(C)(=O)=O -> CSCC=CC(=O)CS(C)(=O)=O + water (O)", "delta_h_ev": 0.413, "gibbs_energy_of_reaction_ev": -0.080}
{"reaction": "CS(=O)(=O)CC(=O)C=CCSCCl + hydrogen chloride (Cl) -> CSCC=CC(=O)CS(C)(=O)=O + chlorine (ClCl)", "delta_h_ev": 1.156, "gibbs_energy_of_reaction_ev": 1.106}
{"reaction": "CSCCC(Cl)C(=O)CS(C)(=O)=O -> CSCC=CC(=O)CS(C)(=O)=O + hydrogen chloride (Cl)", "delta_h_ev": 0.483, "gibbs_energy_of_reaction_ev": 0.004}
{"reaction": "CSCC=CC(O)CS(C)(=O)=O -> CSCC=CC(=O)CS(C)(=O)=O + hydrogen ([H][H])", "delta_h_ev": 0.579, "gibbs_energy_of_reaction_ev": 0.220}